Conformers, calculated (gas phase, atoms numbered as in the SMILES, hydrogens last, ±0.1 kcal/mol)

CNc1c(CC#N)cnc(F)c1O

conformer,shape,energy above the lowest (kcal/mol)
1,C1-N2-C3-C4 158°; C3-C4-C5-C6 -64°; C10-C12-O13-H21 -1°,0.00
2,C1-N2-C3-C4 -50°; C3-C4-C5-C6 90°; C10-C12-O13-H21 1°,0.15
3,C1-N2-C3-C4 54°; C3-C4-C5-C6 162°; C10-C12-O13-H21 1°,0.72
4,C1-N2-C3-C4 92°; C3-C4-C5-C6 58°; C10-C12-O13-H21 169°,2.15

O=C(CCC(=O)C1CC1)Cc1ccccc1

conformer,shape,energy above the lowest (kcal/mol)
1,O1-C2-C3-C4 35°; C2-C3-C4-C5 64°; C3-C4-C5-O6 2°; C4-C5-C7-C8 -154°; O1-C2-C10-C11 123°,0.00
2,O1-C2-C3-C4 -38°; C2-C3-C4-C5 -63°; C3-C4-C5-O6 -1°; C4-C5-C7-C8 -141°; O1-C2-C10-C11 -2°,0.74
3,O1-C2-C3-C4 -9°; C2-C3-C4-C5 177°; C3-C4-C5-O6 -2°; C4-C5-C7-C8 150°; O1-C2-C10-C11 99°,1.19
4,O1-C2-C3-C4 -5°; C2-C3-C4-C5 179°; C3-C4-C5-O6 0°; C4-C5-C7-C8 148°; O1-C2-C10-C11 100°,1.22
5,O1-C2-C3-C4 -8°; C2-C3-C4-C5 176°; C3-C4-C5-O6 -2°; C4-C5-C7-C8 -146°; O1-C2-C10-C11 -20°,2.43

COC[C@@H](c1ccccc1)c1cccs1

conformer,shape,energy above the lowest (kcal/mol)
1,C1-O2-C3-C4 -173°; O2-C3-C4-C5 -63°; C3-C4-C5-C6 80°; C3-C4-C11-C12 143°,0.00
2,C1-O2-C3-C4 -178°; O2-C3-C4-C5 63°; C3-C4-C5-C6 12°; C3-C4-C11-C12 113°,0.23
3,C1-O2-C3-C4 174°; O2-C3-C4-C5 168°; C3-C4-C5-C6 -146°; C3-C4-C11-C12 108°,0.43
4,C1-O2-C3-C4 107°; O2-C3-C4-C5 -58°; C3-C4-C5-C6 -89°; C3-C4-C11-C12 -24°,0.60
5,C1-O2-C3-C4 64°; O2-C3-C4-C5 52°; C3-C4-C5-C6 -158°; C3-C4-C11-C12 91°,0.70

CC(=O)c1ccccc1C#N

conformer,shape,energy above the lowest (kcal/mol)
1,C1-C2-C4-C5 164°,0.00
2,C1-C2-C4-C5 11°,1.28

C[C@@H]1SC[C@@H](C(=O)Nc2ccccc2N(C)C)[C@H]1N

conformer,shape,energy above the lowest (kcal/mol)
1,C4-C5-C6-O7 -82°; C5-C6-N8-C9 179°; C6-N8-C9-C10 -13°; C13-C14-N15-C16 -24°; C5-C18-N19-H39 -168°; hydrogen bond N8-H···N19 1.96 Å,0.00
2,C4-C5-C6-O7 -90°; C5-C6-N8-C9 -176°; C6-N8-C9-C10 12°; C13-C14-N15-C16 25°; C5-C18-N19-H39 -168°; hydrogen bond N8-H···N19 1.97 Å,0.16
3,C4-C5-C6-O7 137°; C5-C6-N8-C9 -177°; C6-N8-C9-C10 12°; C13-C14-N15-C16 29°; C5-C18-N19-H39 -72°; hydrogen bond N19-H···O7 2.27 Å,0.53
4,C4-C5-C6-O7 43°; C5-C6-N8-C9 -174°; C6-N8-C9-C10 9°; C13-C14-N15-C16 30°; C5-C18-N19-H39 -44°,0.62
5,C4-C5-C6-O7 143°; C5-C6-N8-C9 179°; C6-N8-C9-C10 1°; C13-C14-N15-C16 73°; C5-C18-N19-H39 -74°,1.25

C[C@@H]1SC[C@H](C(=O)Nc2ccccc2N(C)C)[C@@H]1N

conformer,shape,energy above the lowest (kcal/mol)
1,C4-C5-C6-O7 83°; C5-C6-N8-C9 -180°; C6-N8-C9-C10 13°; C13-C14-N15-C16 -103°; C5-C18-N19-H39 166°; hydrogen bond N8-H···N19 1.97 Å,0.00
2,C4-C5-C6-O7 -139°; C5-C6-N8-C9 179°; C6-N8-C9-C10 -12°; C13-C14-N15-C16 97°; C5-C18-N19-H39 71°; hydrogen bond N19-H···O7 2.27 Å,1.25
3,C4-C5-C6-O7 -133°; C5-C6-N8-C9 177°; C6-N8-C9-C10 -11°; C13-C14-N15-C16 -29°; C5-C18-N19-H39 -62°; hydrogen bond N19-H···O7 2.30 Å,1.35
4,C4-C5-C6-O7 0°; C5-C6-N8-C9 174°; C6-N8-C9-C10 25°; C13-C14-N15-C16 -99°; C5-C18-N19-H39 179°,1.43